**Electron affinities of radicals (calculated, gas phase, 298.15 K, machine-learned potential, ±0.02 eV)**

radical: anion; electron affinity (eV)
- CCN[CH]C(=O)O: CCN[CH-]C(=O)O; 1.080
- C=CCN[CH]C(=O)O: C=CCN[CH-]C(=O)O; 1.158
- CC(C)N[CH]C(=O)O: CC(C)N[CH-]C(=O)O; 1.180
- C=C(C)N[CH]C(=O)O: C=C(C)N[CH-]C(=O)O; 1.275
- CC(=O)CN[CH]C(=O)O: CC(=O)CN[CH-]C(=O)O; 1.316
- C#CCN[CH]C(=O)O: C#CCN[CH-]C(=O)O; 1.361
- CC(=O)NN[CH]C(=O)O: CC(=O)NN[CH-]C(=O)O; 1.940
- [O]NC(=S)NC1CO1: [O-]NC(=S)NC1CO1; 2.321
- [SiH3]NC(=S)N[S]: [SiH3]NC(=S)N[S-]; 2.713
- [CH2]C(=O)ONCC(=O)O: [CH2-]C(=O)ONCC(=O)O; 2.754
- O[N]C(=S)NC1CO1: O[N-]C(=S)NC1CO1; 2.770
- [CH2]C(=O)CNCC(=O)O: [CH2-]C(=O)CNCC(=O)O; 2.799
- CC(=O)[N]NCC(=O)O: CC(=O)[N-]NCC(=O)O; 2.800
- [SiH3]NC(=S)[N]S: [SiH3]NC(=S)[N-]S; 2.881
- [SiH3][N]C(=S)NS: [SiH3][N-]C(=S)NS; 3.184
- ONC(=S)[N]C1CO1: ONC(=S)[N-]C1CO1; 3.293
- OCNC(=S)[N]Cl: OCNC(=S)[N-]Cl; 3.355
- [O]CNC(=S)NCF: [O-]CNC(=S)NCF; 3.381
- OC[N]C(=S)NCF: OC[N-]C(=S)NCF; 3.421
- OCNC(=S)[N]CF: OCNC(=S)[N-]CF; 3.497
- OC[N]C(=S)NCl: OC[N-]C(=S)NCl; 3.613
- [C]#CCNCC(=O)O: [C-]#CCNCC(=O)O; 3.663
- CC(=O)ONCC([O])=O: CC(=O)ONCC(=O)[O-]; 3.930
- CC(=O)NNCC([O])=O: CC(=O)NNCC(=O)[O-]; 4.037